**Computed effects of one substituent (gas phase, 298.15 K, machine-learned potential, ±1.9 kJ/mol)**

Bond dissociation enthalpy:

{"substituent": "H", "molecule": "C1COCCN1", "product": "[CH]1CNCCO1 + [H]", "bond_dissociation_enthalpy_kj_per_mol": 403.6}
{"substituent": "acetoxy", "molecule": "CC(=O)ON1CCOCC1", "product": "CC(=O)ON1C[CH]OCC1 + [H]", "bond_dissociation_enthalpy_kj_per_mol": 403.8}
{"substituent": "hydroxy", "molecule": "ON1CCOCC1", "product": "ON1C[CH]OCC1 + [H]", "bond_dissociation_enthalpy_kj_per_mol": 405.9}
{"substituent": "methoxycarbonyl", "molecule": "COC(=O)N1CCOCC1", "product": "COC(=O)N1C[CH]OCC1 + [H]", "bond_dissociation_enthalpy_kj_per_mol": 406.8}
{"substituent": "methylthio", "molecule": "CSN1CCOCC1", "product": "CSN1C[CH]OCC1 + [H]", "bond_dissociation_enthalpy_kj_per_mol": 407.6}

{"substituent": "acetyl", "molecule": "CC#CC(O)CC(C)=O", "product": "CC#C[CH]O + [CH2]C(C)=O", "bond_dissociation_enthalpy_kj_per_mol": 296.2}
{"substituent": "carboxy", "molecule": "CC#CC(O)CC(=O)O", "product": "CC#C[CH]O + [CH2]C(=O)O", "bond_dissociation_enthalpy_kj_per_mol": 303.5}
{"substituent": "methoxy", "molecule": "CC#CC(O)COC", "product": "CC#C[CH]O + [CH2]OC", "bond_dissociation_enthalpy_kj_per_mol": 303.9}
{"substituent": "dihydroxyboryl", "molecule": "CC#CC(O)CB(O)O", "product": "CC#C[CH]O + [CH2]B(O)O", "bond_dissociation_enthalpy_kj_per_mol": 309.6}
{"substituent": "H", "molecule": "CC#CC(C)O", "product": "CC#C[CH]O + [CH3]", "bond_dissociation_enthalpy_kj_per_mol": 316.7}

Deprotonation enthalpy:

{"substituent": "methylsulfonyl", "molecule": "C#CCNC(=O)NS(C)(=O)=O", "product": "C#CCNC(=O)[N-]S(C)(=O)=O", "deprotonation_enthalpy_kj_per_mol": 1380.3}
{"substituent": "carboxymethyl", "molecule": "C#CCNC(=O)NCC(=O)O", "product": "C#CCNC(=O)[N-]CC(=O)O", "deprotonation_enthalpy_kj_per_mol": 1410.8}
{"substituent": "4-fluorophenyl", "molecule": "C#CCNC(=O)Nc1ccc(F)cc1", "product": "C#CCNC(=O)[N-]c1ccc(F)cc1", "deprotonation_enthalpy_kj_per_mol": 1426.2}
{"substituent": "allyl", "molecule": "C#CCNC(=O)NCC=C", "product": "C#CCNC(=O)[N-]CC=C", "deprotonation_enthalpy_kj_per_mol": 1482.2}
{"substituent": "H", "molecule": "C#CCNC(N)=O", "product": "C#CCNC([NH-])=O", "deprotonation_enthalpy_kj_per_mol": 1498.0}